Electron affinities of radicals (calculated, gas phase, 298.15 K, machine-learned potential, ±2 kJ/mol)

| radical | anion | electron affinity (kJ/mol) |
| --- | --- | --- |
| [CH2]C(=O)C1C=COC=C1 | [CH2-]C(=O)C1C=COC=C1 | 196.0 |
| CC(=O)[C]1C=COC=C1 | CC(=O)[C-]1C=COC=C1 | 124.3 |
| [CH2]C(=O)CC1C=COC=C1 | [CH2-]C(=O)CC1C=COC=C1 | 197.8 |
| CC(=O)[CH]C1C=COC=C1 | CC(=O)[CH-]C1C=COC=C1 | 192.5 |
| [CH2]C(=O)OC1C=COC=C1 | [CH2-]C(=O)OC1C=COC=C1 | 179.7 |
| COC(=O)[C]1C=COC=C1 | COC(=O)[C-]1C=COC=C1 | 114.7 |